Geometry (calculated, isolated molecules, Å, at the energy minimum)

24
C10H10N2O2
O -0.569 -2.155 0.200
H -0.554 0.956 -0.322
H 1.187 1.402 0.525
H -2.397 1.739 -1.792
C -1.682 -0.311 -1.522
H 0.590 0.903 -3.821
H -3.466 0.460 -2.559
C -1.282 0.211 -2.919
H -2.039 -1.327 -1.490
H -1.434 -0.460 -3.751
N 2.217 1.103 2.266
C 0.672 -0.518 1.384
H 3.172 0.608 4.014
C -2.498 0.730 -2.169
O 0.156 1.930 -2.150
H 2.113 -1.627 4.233
C -0.099 1.078 -2.980
C 1.866 -0.988 3.399
C -0.300 -0.974 0.343
H 0.471 -2.351 2.461
C 2.461 0.264 3.274
C 1.337 0.707 1.344
C 0.959 -1.388 2.432
N -0.881 0.008 -0.398
SMILES: O=C[C@@H]1C[C@@H]1NC(=O)c1cccnc1

24
C10H10N2O2
H 2.612 -0.625 0.696
C -1.495 2.079 -1.319
O 0.666 0.284 -1.492
H 0.692 -2.549 -0.702
H -1.478 0.808 1.816
H -3.806 3.854 0.384
H -0.773 -0.971 0.995
O 3.160 -3.433 -0.927
N -0.008 -0.825 0.360
H 1.350 -2.087 2.292
C 2.366 -1.626 0.379
H 1.786 -3.559 1.275
C -2.468 3.037 -1.091
H 4.129 -1.671 -0.935
C 3.296 -2.287 -0.560
C -3.040 3.119 0.175
H -1.005 1.969 -2.276
C -1.757 1.410 0.959
C -0.084 0.201 -0.538
H -2.782 3.713 -1.873
C 0.897 -1.903 0.142
N -2.694 2.331 1.195
C 1.570 -2.502 1.320
C -1.135 1.232 -0.275
SMILES: O=C[C@@H]1C[C@H]1NC(=O)c1cccnc1

23
C11H8F3N
H -0.852 -1.260 -2.558
F -0.712 0.831 4.174
H -1.257 0.466 -2.529
C -0.493 -0.369 3.627
C 0.060 -1.376 1.415
C -0.566 -0.299 -0.656
C -1.091 0.744 1.462
C 0.028 -1.361 0.030
H 2.160 3.390 -1.955
C 1.771 2.425 -2.168
H 2.376 -0.539 -3.614
H 0.470 -2.174 -0.531
C 1.346 1.323 -2.414
F 0.674 -0.818 4.104
F -1.442 -1.192 4.099
H 0.522 -2.199 1.942
H -1.573 1.581 -0.451
N 1.460 -0.889 -3.337
C -0.500 -0.319 2.129
C -1.119 0.751 0.071
H -1.520 1.562 2.020
C -0.560 -0.289 -2.164
C 0.818 0.010 -2.696
SMILES: C#CC(=N)Cc1ccc(C(F)(F)F)cc1

26
C7H9N3O5S2
H -3.443 -0.496 -0.493
O -0.575 2.345 -0.474
O 1.822 1.987 0.084
S 0.606 1.547 -0.508
H 2.057 -3.000 2.343
H -2.526 1.016 -0.211
H -2.668 -0.222 1.094
H 1.077 -1.068 3.387
O -1.116 -0.608 -2.028
C 0.951 1.219 -2.217
O -1.199 -2.226 -0.145
H 1.466 -2.475 0.683
H 1.073 -0.716 -0.266
H -0.896 1.650 1.888
C 0.999 -1.189 2.313
S -1.198 -0.879 -0.622
C 0.260 -0.103 0.129
N 0.809 1.358 -4.317
N 0.298 1.817 -3.271
C 1.540 -2.268 1.741
N 1.869 0.391 -2.605
C -0.360 0.834 2.349
O 1.808 0.439 -3.948
C 0.266 -0.116 1.638
H -0.320 0.807 3.429
C -2.602 -0.041 0.027
SMILES: C=CC(=C)[C@@H](S(C)(=O)=O)S(=O)(=O)c1nnon1

13
C3H5N3O2
O 2.580 0.365 0.062
C -1.450 -0.922 0.430
H -1.791 -1.712 -0.238
H 0.404 -0.627 1.579
H -1.988 -1.005 1.369
C 0.070 -0.881 0.573
N 0.360 0.211 -0.347
H 0.669 2.213 -1.329
H 0.562 -1.791 0.252
O 1.582 2.003 -1.088
N -1.808 0.367 -0.216
C 1.595 0.846 -0.420
N -0.785 0.933 -0.629
SMILES: O=C(O)N1CCN=N1

11
CH6O2SSi
H -0.326 -0.042 -1.961
H -0.352 -1.045 1.898
Si -0.821 0.840 0.827
C 0.545 -0.025 -1.303
S 0.710 -1.745 -0.732
H 1.903 -1.582 -0.148
H 1.424 0.240 -1.880
H -2.022 0.369 0.108
O -0.489 -0.118 2.101
O 0.396 0.915 -0.278
H -0.968 2.191 1.367
SMILES: O[SiH2]OCS